## Enthalpies of isomers, computed (isolated molecules, 298.15 K)

### C11H15NO3 (±0.03 eV)

{"isomer": "CO[C@@H](Cc1ccc(N)cc1)OC(C)=O", "enthalpy_above_the_lowest_of_these_ev": 0.000}
{"isomer": "CNc1ccccc1C(=O)OCCCO", "enthalpy_above_the_lowest_of_these_ev": 0.113}
{"isomer": "COC(CC(N)=O)(OC)c1ccccc1", "enthalpy_above_the_lowest_of_these_ev": 0.331}
{"isomer": "CO[C@@H](O)CC(=O)Cc1ccc(N)cc1", "enthalpy_above_the_lowest_of_these_ev": 0.380}
{"isomer": "CN(C)COC(=O)c1cccc(CO)c1", "enthalpy_above_the_lowest_of_these_ev": 0.476}
{"isomer": "COC[C@@H](Cc1ccncc1)OC(C)=O", "enthalpy_above_the_lowest_of_these_ev": 0.528}
{"isomer": "COCN(C=O)Cc1ccc(OC)cc1", "enthalpy_above_the_lowest_of_these_ev": 1.056}
{"isomer": "CCc1ccc(CO)c(C)c1C[N+](=O)[O-]", "enthalpy_above_the_lowest_of_these_ev": 2.865}

### C5H6N2O2S (±0.02 eV)

{"isomer": "NCc1nc(C(=O)O)cs1", "enthalpy_above_the_lowest_of_these_ev": 0.000}
{"isomer": "COC(=O)c1csc(N)n1", "enthalpy_above_the_lowest_of_these_ev": 0.281}
{"isomer": "COC(=O)Sc1cc[nH]n1", "enthalpy_above_the_lowest_of_these_ev": 1.073}
{"isomer": "CC(=O)Nc1cc(S)no1", "enthalpy_above_the_lowest_of_these_ev": 1.493}
{"isomer": "CS(=O)(=O)c1cccnn1", "enthalpy_above_the_lowest_of_these_ev": 2.201}
{"isomer": "CS(=O)(=O)c1ccnnc1", "enthalpy_above_the_lowest_of_these_ev": 2.246}

### C7H10O2S (±0.009 eV)

{"isomer": "C=C(/C=C/[C@@H]1CO1)[S@@](C)=O", "enthalpy_above_the_lowest_of_these_ev": 0.000}
{"isomer": "C=C(/C=C/[C@@H]1CO1)[S@](C)=O", "enthalpy_above_the_lowest_of_these_ev": 0.029}
{"isomer": "C=C(/C=C\\[C@@H]1CO1)[S@@](C)=O", "enthalpy_above_the_lowest_of_these_ev": 0.085}
{"isomer": "C=C(/C=C\\[C@@H]1CO1)[S@](C)=O", "enthalpy_above_the_lowest_of_these_ev": 0.124}

### C9H10N4OS (±0.03 eV)

{"isomer": "NCc1scc2nc(CC(N)=O)cnc12", "enthalpy_above_the_lowest_of_these_ev": 0.000}
{"isomer": "CN(c1ccnc(CO)c1)c1ncns1", "enthalpy_above_the_lowest_of_these_ev": 0.523}
{"isomer": "N[C@@H](/C=N/O)c1cc(S)c2[nH]cnc2c1", "enthalpy_above_the_lowest_of_these_ev": 1.472}
{"isomer": "c1nc2c([nH]1)CC[C@@H]2OCc1nncs1", "enthalpy_above_the_lowest_of_these_ev": 1.590}

### C12H13F (±0.01 eV)

{"isomer": "F/C=C(\\Cc1ccccc1)C1CC1", "enthalpy_above_the_lowest_of_these_ev": 0.000}
{"isomer": "F/C=C(/Cc1ccccc1)C1CC1", "enthalpy_above_the_lowest_of_these_ev": 0.047}

### C11H11ClO (±0.02 eV)

{"isomer": "O=C1[C@H](Cl)CC[C@@H]1c1ccccc1", "enthalpy_above_the_lowest_of_these_ev": 0.000}
{"isomer": "O=C[C@@H](/C=C/CCl)c1ccccc1", "enthalpy_above_the_lowest_of_these_ev": 0.889}

### C10H18O3 (±0.01 eV)

{"isomer": "O=C(O)C[C@H]1CC[C@H](CCO)CC1", "enthalpy_above_the_lowest_of_these_ev": 0.000}
{"isomer": "O=C(O)C[C@H]1CC[C@@H](CCO)CC1", "enthalpy_above_the_lowest_of_these_ev": 0.226}

### C13H14O (±0.01 eV)

{"isomer": "Cc1ccc([C@@H]2C=C([C@H]3CO3)C2)cc1", "enthalpy_above_the_lowest_of_these_ev": 0.000}
{"isomer": "Cc1ccc([C@@H]2C=C([C@@H]3CO3)C2)cc1", "enthalpy_above_the_lowest_of_these_ev": 0.002}